## Geometry and vibrations, calculated (gas phase, Å, at the energy minimum)

### CC(=O)/C(C)=C\CF, C6H9FO

17
C6H9FO
H 0.5957 -1.9393 -1.2710
H 0.1471 -2.3548 0.3739
F 2.2136 2.6428 1.2293
H 2.2578 0.3336 0.6601
C 0.3479 -0.2360 0.0270
H -3.0068 -0.3848 -0.8482
H -1.6969 -1.2761 -1.6596
H 1.7881 -1.8183 0.0208
C 0.7404 -1.6645 -0.2259
H 0.2607 2.2548 1.5461
C 1.0122 2.1057 0.7738
O -1.4053 1.3420 -0.0496
H -2.1092 -1.6680 -0.0010
C -2.0350 -0.8485 -0.7157
C -1.0566 0.1882 -0.2288
H 0.7061 2.6629 -0.1091
C 1.2401 0.6602 0.4777

Vibrational wavenumbers, cm⁻¹: 16, 119, 156, 177, 209, 260, 283, 350, 351, 414, 516, 588, 621, 738, 804, 982, 1022, 1035, 1036, 1040, 1076, 1115, 1160, 1244, 1256, 1362, 1390, 1405, 1426, 1469, 1481, 1481, 1499, 1506, 1673, 1744, 3039, 3048, 3078, 3100, 3118, 3128, 3133, 3162, 3168
Zero-point energy: 87.2 kcal/mol
Entropy at 298.15 K (vibrations below 60 cm^-1 counted as 60): 388.0 J/(mol K)
Rotational constants (GHz): 3.540, 1.231, 0.929

### CC(C)(C)[C@H]1CCC[C@@H](C#Cc2ccnnc2CO)ON1, C16H23N3O2

44
C16H23N3O2
C 2.8089 -0.9458 -0.3031
H 2.1886 0.0496 -2.1459
H -2.2799 -1.9429 -0.6315
H 0.9987 1.8538 2.8921
C 2.9273 -2.3906 0.1928
H -5.1501 1.8661 0.6053
H -0.1470 1.8750 0.0668
H -0.7823 -0.3729 -0.7602
C -1.8278 0.5634 1.5214
C 1.9319 1.3839 0.3776
C 4.2163 -0.3481 -0.3366
H 0.8426 3.1913 0.6440
H 0.6260 -1.6561 0.6398
H 4.8553 -0.9486 -0.9846
C 2.2224 -0.9504 -1.7154
C 0.1614 1.8762 2.1909
H -6.8001 1.5061 -1.2557
C -5.8614 0.9709 -1.2280
H 2.7804 1.8471 0.8848
H -2.4876 -1.8634 -2.3901
C -4.9468 1.1741 -0.1985
H -0.9224 0.4791 3.4115
O -1.1968 -0.4837 -1.6295
O 0.1577 -0.5839 2.1436
H -0.4972 2.6909 2.4977
C -3.6085 -0.4306 -1.3353
C -2.7570 0.5437 0.7493
C -3.7738 0.4469 -0.2428
H 3.2557 -2.4254 1.2327
H 2.4006 -0.2689 1.6781
N 0.5803 -0.6514 0.7653
N -5.6690 0.1215 -2.2308
C 1.9558 -0.1208 0.6884
C -2.3649 -1.2675 -1.4887
H 1.2095 -1.3508 -1.7419
H 4.6615 -0.3370 0.6600
C -0.6292 0.5792 2.3656
H 2.0874 1.5431 -0.6899
H 1.9913 -2.9455 0.1106
H 4.2156 0.6700 -0.7222
H 3.6590 -2.9275 -0.4112
N -4.5321 -0.5775 -2.2791
C 0.6523 2.1240 0.7665
H 2.8472 -1.5662 -2.3637

Vibrational wavenumbers, cm⁻¹: 7, 25, 49, 59, 73, 102, 110, 144, 168, 184, 194, 223, 236, 242, 260, 267, 285, 313, 318, 330, 347, 360, 376, 393, 404, 419, 454, 465, 489, 520, 531, 557, 569, 589, 630, 659, 674, 747, 773, 795, 801, 827, 859, 870, 876, 919, 944, 951, 954, 962, 963, 976, 984, 989, 996, 1031, 1041, 1052, 1058, 1084, 1105, 1116, 1121, 1124, 1174, 1189, 1213, 1229, 1232, 1249, 1266, 1268, 1288, 1302, 1304, 1332, 1353, 1364, 1372, 1376, 1381, 1401, 1406, 1410, 1416, 1422, 1439, 1450, 1463, 1474, 1479, 1485, 1490, 1491, 1495, 1500, 1510, 1516, 1524, 1528, 1580, 1620, 2297, 3007, 3016, 3024, 3029, 3035, 3036, 3042, 3047, 3073, 3083, 3085, 3094, 3096, 3101, 3107, 3110, 3118, 3120, 3124, 3193, 3212, 3513, 3638
Zero-point energy: 236.1 kcal/mol
Entropy at 298.15 K (vibrations below 60 cm^-1 counted as 60): 610.9 J/(mol K)
Rotational constants (GHz): 0.592, 0.174, 0.151